Computed forces (±0.009 eV/Å), one bond to hydrogen stretched or pressed. Atoms in the order of the SMILES, hydrogens last

molecule                                bond     relaxed length (Å)  length (Å)  force on H, away from its neighbour (eV/Å)  energy above the relaxed shape (eV)
COCOC(=O)/C=C/[N+](=O)[O-]              C3–H15   1.08                0.95        6.57                                        0.38
C=CCC(=O)O/N=C\C#CC                     C3–H16   1.09                1.20        -2.66                                       0.16
CC#C[C@@H]1CC[C@H](Oc2ccccc2)C1         C4–H19   1.10                0.97        6.22                                        0.36
COC(=O)/N=C\C=C\c1ccc([N+](=O)[O-])cc1  C7–H22   1.08                0.95        6.67                                        0.38
COc1ccc(CC(=O)OP(=O)(O)O)cc1            C15–H26  1.08                0.99        3.88                                        0.15
CCC/C(=N\CCO)OC                         C1–H13   1.09                1.31        -3.90                                       0.52